**Tautomeric equilibria (computed, isolated molecules, 298.15 K, ±1.7 kJ/mol)**

tautomer A,tautomer B,ΔH (A to B) (kJ/mol),ΔG (A to B) (kJ/mol),B at equilibrium (%)
CC(=O)CCCNC(C)=O,C=C(O)NCCC=C(C)O,148,153,<1
CC(=O)CCCNC(C)=O,C=C(O)CCCNC(C)=O,43,48,<1
CC(=O)CCCNC(C)=O,C=C(O)NCCCC(C)=O,110,116,<1
CC(=O)CCCNC(C)=O,CC(=O)NCCC=C(C)O,35,38,<1
CC(=O)CCCS(C)(=O)=O,CC(O)=CCCS(C)(=O)=O,36,36,<1
CC(=O)CCCS(C)(=O)=O,C=C(O)CCCS(C)(=O)=O,54,55,<1
CC(=O)CCCS(C)=O,CC(O)=CCCS(C)=O,27,32,<1
CC(=O)CCCS(C)=O,C=C(O)CCCS(C)=O,45,50,<1
CC(=O)CCCc1ccccc1,C=C(O)CCCc1ccccc1,52,53,<1
CC(=O)CCCc1ccccc1,CC(O)=CCCc1ccccc1,40,42,<1
CC(=O)CCF,CC(O)=CCF,40,44,<1
CC(=O)CCF,C=C(O)CCF,49,54,<1
CC(=O)CCO,C=C(O)CCO,53,56,<1
CC(=O)CCO,CC(O)=CCO,42,45,<1
CC(=O)CCOC(C)=O,CC(=O)OCC=C(C)O,23,30,<1
CC(=O)CCOC(C)=O,C=C(O)OCCC(C)=O,106,113,<1
CC(=O)CCOC(C)=O,C=C(O)CCOC(=C)O,159,166,<1
CC(=O)CCOC(C)=O,C=C(O)CCOC(C)=O,45,53,<1
CC(=O)CCS,C=C(O)CCS,51,53,<1
CC(=O)CCS,CC(O)=CCS,41,44,<1